**Computed geometry (isolated molecules, Å, at the energy minimum)**

27
C9H9F2N4O2P
P 0.11 0.62 1.07
C 1.73 -2.93 0.91
H 1.93 -3.50 1.81
H -1.95 -0.63 0.79
F -2.80 3.78 -1.36
N 1.99 1.53 -3.11
N 1.68 1.11 -1.98
O 0.94 -1.85 1.22
N -1.03 3.26 -2.59
C -1.57 -0.61 2.94
C -1.57 0.04 1.56
C 2.19 -3.27 -0.29
C 0.07 2.52 -2.59
C -0.31 1.57 -0.43
N -1.43 2.31 -0.41
C -1.69 3.08 -1.46
H 1.96 -2.73 -1.19
H -2.19 0.94 1.55
H -0.95 -1.50 2.95
H -1.21 0.08 3.70
C 0.48 1.68 -1.57
C 0.78 -0.89 0.23
H 1.73 -0.69 -0.27
F -0.08 -1.37 -0.75
H 2.82 -4.14 -0.36
H -2.59 -0.90 3.20
O 0.95 2.48 -3.58

Structure: C=CO[C@@H](F)[P@](CC)c1nc(F)nc2onnc12